## Calculated bonds broken and formed (gas phase, 298.15 K, bond dissociation enthalpies in kcal/mol, ±0.6 kcal/mol)

CC(C)(C)c1ccc2cccc(Br)c2c1 + Cl → CC(C)(C)c1ccc2cccc(Cl)c2c1 + Br; broken C-Br in CC(C)(C)c1ccc2cccc(Br)c2c1 82.6, Cl-H in Cl 103.0; formed C-Cl in CC(C)(C)c1ccc2cccc(Cl)c2c1 97.4, Br-H in Br 87.2; ΔH 185.6 - 184.6 = 1.0 kcal/mol